Tautomers (calculated, isolated molecules, 298.15 K, ±0.4 kcal/mol)

tautomer A: tautomer B; ΔH (A to B) (kcal/mol); ΔG (A to B) (kcal/mol)
CC1=CSCC1=O: Cc1cscc1O; 0.9; 1.3
FC(F)(F)C1=CSCC1=S: FC(F)(F)c1cscc1S; -11.0; -11.0
N=C(O)c1ccsc1: NC(=O)c1ccsc1; -10.7; -11.0
N=C(O)c1cscc1-c1ccccc1: NC(=O)c1cscc1-c1ccccc1; -11.2; -11.7
N=C(O)c1cscc1C(=O)O: NC(=O)c1cscc1C(=O)O; -12.2; -12.5
N=C(O)c1cscc1C1CC1: NC(=O)c1cscc1C1CC1; -11.0; -11.2
N=C(O)c1cscc1CO: NC(=O)c1cscc1CO; -13.3; -13.6
N=C(O)c1cscc1Cc1ccccc1: NC(=O)c1cscc1Cc1ccccc1; -11.8; -12.0
N=C(O)C1=CSCC1=O: NC(=O)c1cscc1O; -14.9; -15.4
NC(=O)C1=CSCC1=O: NC(=O)c1cscc1O; -1.7; -1.8
N=C(O)c1cscc1O: NC(=O)c1cscc1O; -12.7; -13.7
N=C(O)c1cscc1[N+](=O)[O-]: NC(=O)c1cscc1[N+](=O)[O-]; -12.7; -13.0
NCC1=CSCC1=O: NCc1cscc1O; -3.2; -2.1
N=C1CSC=C1O: Nc1cscc1O; -6.2; -6.8
NC1=CSCC1=O: Nc1cscc1O; 2.2; 1.9
N=C1CSCC1=O: Nc1cscc1O; -6.0; -6.3